## Bond lengths and angles of COC(=O)[C@]1(C(=O)O)CCC[C@H]2CCC[C@@H](C(N)=O)[C@H]21, computed (isolated molecules, atoms numbered as in the SMILES, hydrogens last)

bond,length (Å)
C1-O2,1.433
O2-C3,1.332
C3=O4,1.208
C3-C5,1.522
C5-C6,1.543
C6=O7,1.205
C6-O8,1.328
C5-C9,1.571
C9-C10,1.525
C10-C11,1.516
C11-C12,1.534
C12-C13,1.526
C13-C14,1.518
C14-C15,1.519
C15-C16,1.537
C16-C17,1.512
C17-N18,1.345
C17=O19,1.232
C16-C20,1.559
C20-C5,1.556
C20-C12,1.549

angle,value (degrees)
C1-O2-C3,114.8
O2-C3-O4,123.9
O2-C3-C5,111.8
O4-C3-C5,124.0
C3-C5-C6,112.9
C3-C5-C9,102.4
C3-C5-C20,109.6
C6-C5-C9,109.5
C6-C5-C20,113.1
C9-C5-C20,108.9
C5-C6-O7,122.1
C5-C6-O8,117.4
O7-C6-O8,120.5
C5-C9-C10,114.4